Calculated positions (Å) and forces (kcal/mol/Å, ±0.2), distorted molecules. Atoms in the order of the SMILES, hydrogens last

CO[C@@](O)(CC=O)[C@H]1CO1:

Energy above the relaxed shape: 93.0 kcal/mol

atom x y z Fx Fy Fz
C1 0.885 1.272 -1.408 120.9 246.1 -126.1
O2 -0.160 0.718 -1.143 -220.7 -149.2 -17.7
C3 -0.203 -0.023 -0.035 41.4 17.5 96.2
O4 -0.079 1.009 1.024 -2.8 -36.5 8.5
C5 -1.463 -0.929 0.109 -14.3 80.8 -84.6
C6 -2.709 0.008 0.031 73.8 104.5 100.2
O7 -2.680 1.176 0.605 -11.4 -99.2 -59.8
C8 1.106 -0.885 0.230 -114.5 -33.7 -154.1
C9 2.070 -0.771 1.177 139.1 58.2 53.9
O10 1.035 -1.668 1.337 -18.6 -34.2 69.1
H11 1.774 0.803 -1.462 65.3 -53.4 -10.5
H12 0.720 1.997 -2.545 15.0 -57.3 64.8
H13 1.022 2.137 -0.782 14.9 13.0 15.8
H14 -0.934 1.434 1.161 -3.8 -6.6 -7.7
H15 -1.441 -1.282 1.069 0.6 -34.9 51.6
H16 -1.569 -1.650 -0.722 10.2 0.2 17.5
H17 -3.634 -0.353 -0.227 -51.3 -21.8 -27.9
H18 1.245 -1.608 -0.621 7.2 29.3 2.1
H19 2.055 0.217 1.768 1.9 -44.9 -11.9
H20 3.137 -1.220 0.908 -52.9 22.2 20.8

N/N=C\OC(F)(F)F:

Energy above the relaxed shape: 3.9 kcal/mol

atom x y z Fx Fy Fz
N1 0.927 2.012 0.384 -11.5 3.7 -2.0
N2 0.013 1.668 -0.595 13.7 10.1 3.9
C3 -0.408 0.489 -0.610 25.3 -4.5 35.2
O4 0.064 -0.453 0.325 6.9 -5.5 -11.9
C5 -0.448 -1.700 0.207 -20.2 0.1 55.7
F6 -0.281 -2.262 -0.964 -3.3 1.8 -4.9
F7 -1.791 -1.644 0.508 29.5 -10.5 -16.9
F8 0.131 -2.484 1.154 -12.1 20.6 -26.7
H9 1.505 1.265 0.720 2.3 -10.2 1.4
H10 1.479 2.790 0.084 0.0 5.3 -4.6
H11 -1.131 0.147 -1.261 -30.6 -10.9 -29.2

CC(=O)OCC(=O)CCO:

Energy above the relaxed shape: 42.4 kcal/mol

atom x y z Fx Fy Fz
C1 -0.133 1.898 2.702 72.2 186.0 -67.5
C2 -0.323 1.124 1.537 -31.9 -98.3 -56.8
O3 -0.932 1.310 0.473 36.3 2.6 54.0
O4 0.183 -0.147 1.878 -26.9 15.8 -31.8
C5 0.013 -1.093 0.832 61.9 -3.3 -11.7
C6 0.910 -0.690 -0.374 54.5 -14.9 13.2
O7 1.846 0.083 -0.204 -25.9 -6.7 -5.4
C8 0.718 -1.397 -1.696 -95.3 -1.6 24.9
C9 -0.360 -0.421 -2.509 115.8 -63.1 -55.6
O10 -1.530 -0.231 -1.967 -54.9 34.4 79.8
H11 1.005 2.195 2.774 -47.5 -25.7 5.1
H12 -0.560 2.982 2.436 13.8 -50.4 15.3
H13 -0.549 1.640 3.567 -31.9 -39.8 75.3
H14 0.340 -2.097 1.201 -6.0 21.7 -5.6
H15 -0.921 -1.160 0.376 -50.1 -1.0 3.0
H16 1.640 -1.575 -2.206 7.7 2.3 -8.1
H17 0.081 -2.344 -1.533 29.7 24.4 -4.8
H18 -0.454 -0.910 -3.487 -8.0 -1.8 4.8
H19 0.266 0.411 -2.728 2.3 34.3 2.6
H20 -1.376 0.301 -1.126 -15.8 -14.8 -30.8

CN(C)CC(=O)CC=[N+]=[N-]:

Energy above the relaxed shape: 185.6 kcal/mol

atom x y z Fx Fy Fz
C1 1.277 -1.788 -0.168 -83.3 100.1 -101.9
N2 0.119 -0.920 -0.215 90.0 113.7 -2.9
C3 -0.965 -1.380 -0.924 -73.3 -51.6 15.1
C4 -0.140 -0.199 1.042 -275.5 -114.7 -143.7
C5 -1.153 1.022 0.913 -35.9 -200.0 268.8
O6 -1.993 1.071 1.890 49.5 15.2 -92.4
C7 -0.809 1.885 0.027 -51.9 152.1 -224.9
C8 0.532 2.393 0.018 -94.4 165.6 177.8
N9 1.521 1.883 -0.344 330.6 -154.7 -210.5
N10 2.560 1.448 -1.037 -158.0 61.1 116.8
H11 1.122 -2.557 0.362 -29.0 -147.4 87.4
H12 1.363 -1.922 -1.189 21.6 -35.3 -45.8
H13 2.091 -1.331 0.123 92.6 63.2 38.7
H14 -0.780 -1.912 -2.015 -11.2 49.0 59.6
H15 -1.214 -2.215 -0.232 -28.6 -21.2 -19.4
H16 -1.908 -0.678 -0.669 45.7 -30.2 -39.1
H17 0.626 -0.154 1.520 210.5 38.0 126.6
H18 -0.728 -1.084 1.523 4.0 41.9 15.6
H19 -0.779 1.289 -1.069 -17.7 31.8 56.1
H20 -1.650 2.732 0.098 45.3 -30.6 -20.1
H21 0.870 3.225 0.980 -30.9 -46.1 -62.0

C=C[C@@H](O/C=C\C1CC1)C(F)(F)F:

Energy above the relaxed shape: 36.9 kcal/mol

atom x y z Fx Fy Fz
C1 2.840 1.480 -1.770 16.0 7.6 -37.7
C2 2.368 0.358 -1.252 -10.0 9.3 -62.5
C3 2.006 0.207 0.111 -33.3 3.1 77.2
O4 0.524 -0.158 0.341 159.5 -65.0 3.0
C5 -0.183 0.858 0.121 -181.6 61.3 -14.1
C6 -1.581 0.632 0.190 48.1 99.2 -24.1
C7 -2.262 -0.617 0.462 103.7 -43.0 -6.6
C8 -3.518 -0.948 -0.214 -32.4 -16.7 -22.1
C9 -3.444 -0.614 1.268 -72.8 -24.5 40.4
C10 2.777 -0.919 0.734 -14.6 -29.9 51.5
F11 2.440 -1.073 2.071 8.2 8.1 -34.6
F12 2.496 -2.069 0.142 -2.5 -6.7 -4.6
F13 4.091 -0.767 0.696 1.8 11.4 -3.5
H14 3.031 2.330 -1.171 3.9 17.5 14.7
H15 3.123 1.599 -2.850 -10.9 -8.8 28.4
H16 2.129 -0.417 -1.960 1.1 -13.0 5.0
H17 2.220 1.120 0.747 -7.3 -20.0 -18.6
H18 0.183 1.857 -0.141 4.9 -12.6 4.4
H19 -2.195 1.605 0.000 20.9 -44.9 9.1
H20 -1.481 -1.485 0.593 -41.2 37.4 -2.9
H21 -3.976 -0.186 -0.863 8.0 -11.8 7.3
H22 -3.700 -2.008 -0.513 4.2 26.6 7.4
H23 -3.923 0.360 1.519 15.0 -22.7 1.9
H24 -3.677 -1.503 1.947 11.3 38.1 -18.8

C=C(C)[C@@H]1CCC=C1C(C)=O:

Energy above the relaxed shape: 273.5 kcal/mol

atom x y z Fx Fy Fz
C1 -0.302 0.117 2.152 165.2 126.3 43.0
C2 -0.412 -0.672 1.148 -146.3 -116.1 209.7
C3 -1.345 -1.991 1.769 -323.1 571.9 326.3
C4 -0.479 -0.628 -0.157 150.6 -73.8 -107.1
C5 0.843 -1.641 -0.543 -32.3 -47.5 -44.0
C6 1.988 -0.732 -0.848 97.6 5.2 118.2
C7 1.353 0.542 -1.073 49.0 56.2 -16.2
C8 0.089 0.462 -0.783 -77.3 145.0 -43.7
C9 -0.970 1.648 -0.941 421.3 -18.4 -33.3
C10 -0.443 2.918 -1.254 72.5 53.6 -114.7
O11 -2.005 1.556 -0.700 -424.2 -74.3 90.1
H12 -0.180 -0.002 3.261 -20.0 -10.8 -34.8
H13 0.762 0.908 1.799 -75.3 -21.9 24.6
H14 -2.458 -1.908 1.546 36.3 1.7 -7.1
H15 -1.395 -2.200 2.977 16.9 26.6 -66.4
H16 -1.006 -2.595 1.453 305.5 -580.7 -300.8
H17 -1.203 -1.084 -0.642 -91.9 -41.1 -39.0
H18 0.596 -1.989 -1.551 -13.4 -11.3 1.9
H19 0.912 -2.560 0.096 9.2 27.5 -7.5
H20 2.655 -0.716 0.261 -35.3 11.2 -58.8
H21 2.868 -0.839 -1.499 -20.2 -27.4 -8.9
H22 1.927 1.490 -1.382 -26.6 -39.0 6.4
H23 -1.335 3.493 -1.370 -1.6 28.0 -0.2
H24 -0.038 2.682 -2.455 -17.2 26.9 72.6
H25 0.387 3.408 -0.687 -19.3 -17.9 -10.3

CS(=O)(=O)CNC(=O)[C@@H](N)CF:

Energy above the relaxed shape: 11.0 kcal/mol

atom x y z Fx Fy Fz
C1 1.469 -0.585 2.006 25.1 23.9 -49.7
S2 0.117 0.356 2.640 -10.4 -35.8 35.5
O3 0.279 1.754 2.437 6.5 11.2 -13.5
O4 -0.107 -0.128 3.975 1.0 3.0 2.0
C5 -1.309 -0.225 1.730 34.2 36.1 -55.1
N6 -1.173 0.225 0.326 -3.5 -20.2 35.8
C7 -0.681 -0.618 -0.611 -25.9 46.7 -9.9
O8 -0.524 -1.785 -0.427 16.8 -51.2 7.9
C9 -0.492 0.001 -1.988 -27.9 42.6 -21.7
N10 -0.631 1.511 -1.925 -18.3 -45.0 6.5
C11 0.807 -0.456 -2.581 7.9 28.4 15.2
F12 1.814 0.143 -1.755 -10.9 -16.9 -16.3
H13 1.650 -0.256 0.922 -5.8 -11.4 34.0
H14 1.306 -1.664 2.014 -5.2 7.1 6.8
H15 2.367 -0.285 2.578 -13.7 -5.1 -2.3
H16 -1.318 -1.280 1.721 -5.5 -25.1 7.4
H17 -2.130 0.266 2.188 -19.3 2.8 11.8
H18 -1.293 1.191 0.127 1.7 13.6 -9.4
H19 -1.350 -0.346 -2.624 18.0 0.9 13.3
H20 -0.914 1.900 -2.800 -4.2 -0.6 -11.9
H21 0.242 1.902 -1.698 29.2 12.5 8.2
H22 0.972 -0.102 -3.596 -0.9 1.1 1.9
H23 0.854 -1.517 -2.524 11.0 -18.6 3.6

C#CC/C(=C\C=C)C(=O)[Si](C)(C)C:

Energy above the relaxed shape: 34.0 kcal/mol

atom x y z Fx Fy Fz
C1 0.783 2.799 3.293 0.3 -0.1 -1.0
C2 0.873 2.668 2.098 -0.1 -2.1 0.2
C3 0.990 2.481 0.652 -8.6 2.8 -5.2
C4 0.592 1.090 0.213 36.7 -18.6 22.9
C5 1.316 -0.011 0.499 28.9 -9.4 16.4
C6 2.549 -0.036 1.260 -1.8 0.7 -1.5
C7 3.232 -1.169 1.475 0.8 -1.5 0.0
C8 -0.534 0.760 -0.517 -115.0 182.2 -60.8
O9 -1.272 1.976 -0.906 62.6 -126.9 32.0
Si10 -1.427 -0.717 -1.157 -5.2 -22.6 -4.7
C11 -1.755 -1.828 0.311 -1.6 -2.9 -1.6
C12 -0.304 -1.555 -2.395 -1.3 -1.2 -0.4
C13 -3.032 -0.252 -1.969 1.2 3.9 1.9
H14 0.696 2.922 4.343 -0.1 0.2 0.3
H15 2.013 2.694 0.341 0.2 -1.9 -0.3
H16 0.336 3.189 0.142 0.4 -1.6 0.3
H17 0.968 -0.971 0.136 0.5 0.2 0.8
H18 2.910 0.896 1.674 -0.1 -0.2 -0.1
H19 4.147 -1.175 2.047 0.1 -0.2 0.1
H20 2.884 -2.114 1.078 0.0 0.1 0.2
H21 -2.321 -1.298 1.077 -0.2 0.4 0.0
H22 -0.842 -2.206 0.773 0.0 0.2 -0.2
H23 -2.348 -2.688 -0.005 -0.1 -0.3 0.8
H24 -0.789 -2.449 -2.789 0.2 -0.5 -0.6
H25 0.651 -1.856 -1.965 0.1 -0.2 0.3
H26 -0.096 -0.892 -3.236 -0.2 0.3 0.0
H27 -3.540 -1.140 -2.348 1.4 -1.1 0.5
H28 -2.864 0.433 -2.798 0.2 0.1 0.3
H29 -3.695 0.246 -1.261 0.7 0.1 -0.4